**Bonds broken and formed, computed (isolated molecules, 298.15 K, bond dissociation enthalpies in kJ/mol, ±3 kJ/mol)**

CC(C)(C)CC(=O)c1cccc(C(F)(F)F)c1 + hydrogen chloride, Cl -> CC(C)(C)CC(=O)Cl + trifluoromethylbenzene, FC(F)(F)c1ccccc1
Broken: C-C in CC(C)(C)CC(=O)c1cccc(C(F)(F)F)c1 404.7, Cl-H in hydrogen chloride, Cl 431.1
Formed: C-Cl in CC(C)(C)CC(=O)Cl 351.8, C-H in trifluoromethylbenzene, FC(F)(F)c1ccccc1 474.0
ΔH = 835.8 - 825.8 = 10.0 kJ/mol

CC(C)(C)CC(=O)c1cccc(C2CC2)c1 + chloromethane, CCl -> Cc1cccc(C(=O)CC(C)(C)C)c1 + chlorocyclopropane, ClC1CC1
Broken: C-C in CC(C)(C)CC(=O)c1cccc(C2CC2)c1 472.6, C-Cl in chloromethane, CCl 349.7
Formed: C-C in Cc1cccc(C(=O)CC(C)(C)C)c1 432.2, C-Cl in chlorocyclopropane, ClC1CC1 383.8
ΔH = 822.3 - 816.0 = 6.3 kJ/mol